# Geometry and vibrations, computed (isolated molecules, Å, at the energy minimum)

## C#CC[C@@H](C=C)O/C=C\c1ccncc1, C13H13NO

28
C13H13NO
H -0.517 1.440 -5.546
H 0.596 3.450 -2.149
C 1.335 -0.336 4.006
H 0.542 1.395 -0.792
H -0.630 -0.711 -4.343
H 0.699 -1.923 1.902
C -0.056 0.141 -2.446
C -0.288 1.398 -4.489
C 0.060 -1.409 -0.457
N 0.043 2.558 -3.914
O 0.445 -0.483 0.453
H 1.422 -0.939 6.189
H -1.960 0.044 0.593
H -1.234 -1.181 3.315
C 1.269 0.026 2.594
C -0.351 0.190 -3.812
C 0.326 2.508 -2.609
C -0.141 -1.142 -1.755
H 0.916 1.052 2.486
C -2.096 -0.326 1.599
H 2.263 -0.034 2.149
C 0.295 1.352 -1.840
C 0.333 -0.894 1.811
H -3.090 -0.285 2.020
C 1.377 -0.663 5.165
C -1.081 -0.818 2.306
H -0.411 -1.995 -2.361
H -0.067 -2.415 -0.074

Frequencies (harmonic, cm-1): 16, 29, 49, 74, 95, 122, 131, 185, 229, 249, 304, 333, 337, 388, 403, 420, 474, 524, 578, 617, 649, 663, 676, 680, 748, 756, 770, 824, 846, 849, 884, 938, 957, 966, 981, 1004, 1007, 1011, 1015, 1030, 1085, 1094, 1113, 1132, 1162, 1218, 1224, 1246, 1264, 1299, 1315, 1320, 1364, 1367, 1388, 1442, 1456, 1459, 1484, 1531, 1592, 1644, 1691, 1706, 2180, 3010, 3056, 3106, 3155, 3159, 3169, 3171, 3175, 3189, 3192, 3242, 3249, 3462
Zero-point energy: 592 kJ/mol
Entropy at 298.15 K (vibrations below 60 cm^-1 counted as 60): 504.2 J/(mol K)
Rotational constants (GHz): 1.479, 0.257, 0.243

## C/N=C/CBr, C3H6BrN

11
C3H6BrN
C -0.874 1.344 -0.848
H 1.563 -1.081 1.786
Br 0.329 2.458 -1.904
C -0.150 0.120 -0.410
H 0.245 -0.533 -1.196
H -1.196 1.930 0.004
H 1.041 -1.912 0.300
C 0.703 -1.344 1.173
H 0.051 -1.970 1.779
N -0.007 -0.129 0.823
H -1.705 1.116 -1.508

Frequencies (harmonic, cm-1): 75, 154, 211, 298, 334, 521, 656, 846, 957, 1024, 1097, 1140, 1147, 1209, 1237, 1383, 1443, 1474, 1489, 1508, 1725, 3004, 3031, 3100, 3106, 3123, 3190
Zero-point energy: 230 kJ/mol
Entropy at 298.15 K (vibrations below 60 cm^-1 counted as 60): 339.1 J/(mol K)
Rotational constants (GHz): 13.422, 1.112, 1.067

## C/N=C\CBr, C3H6BrN

11
C3H6BrN
C 0.506 -0.448 -1.440
H 0.229 -0.094 -2.431
C 0.010 0.447 1.306
N -0.716 -0.785 -0.735
H -0.166 0.251 2.357
C -0.913 -0.364 0.447
H 1.088 -1.359 -1.574
H -1.867 -0.618 0.903
H 1.127 0.313 -0.964
H 1.058 0.309 1.072
Br -0.356 2.349 1.059

Frequencies (harmonic, cm-1): 33, 72, 190, 354, 447, 577, 627, 873, 923, 966, 1049, 1135, 1147, 1194, 1239, 1416, 1438, 1483, 1490, 1526, 1708, 3030, 3106, 3118, 3120, 3122, 3191
Zero-point energy: 231 kJ/mol
Entropy at 298.15 K (vibrations below 60 cm^-1 counted as 60): 344.7 J/(mol K)
Rotational constants (GHz): 7.764, 1.498, 1.380

## Cc1ccc([C@@H]2CC[C@@H](S(C)(=O)=O)C2=O)cc1, C13H16O3S

33
C13H16O3S
C -0.424 -0.632 -0.907
C 2.269 1.231 3.833
C -0.084 -1.856 -3.425
H 0.285 -1.786 -5.542
H -1.872 1.313 2.598
H 0.999 -3.173 -4.728
H -1.142 -3.509 -2.560
H 0.647 1.020 -1.772
S 0.512 1.245 3.723
C -0.750 -2.513 -2.393
C 0.242 0.030 -1.938
H -1.652 2.904 1.879
C -0.632 0.026 0.422
H 2.635 2.246 3.701
H 0.736 2.629 1.832
O 0.008 2.286 4.571
C -1.596 1.218 0.458
C 0.176 1.716 2.034
H -2.632 0.914 0.330
C 0.616 0.610 1.064
H -0.990 -0.714 1.150
O 1.762 0.313 0.846
C -0.915 -1.911 -1.151
C 0.125 -2.522 -4.756
H -0.733 -3.133 -5.029
H 2.492 0.872 4.835
O 0.031 -0.098 3.883
C 0.407 -0.574 -3.178
C -1.338 1.866 1.824
H 0.928 -0.044 -3.964
H -1.347 1.908 -0.351
H 2.668 0.563 3.076
H -1.433 -2.442 -0.362

Frequencies (harmonic, cm-1): 6, 24, 30, 52, 66, 101, 140, 168, 190, 203, 222, 237, 279, 301, 343, 348, 359, 410, 414, 487, 495, 527, 548, 575, 583, 649, 702, 715, 736, 779, 800, 818, 833, 850, 873, 900, 947, 960, 980, 981, 984, 1002, 1011, 1019, 1041, 1065, 1096, 1130, 1139, 1144, 1177, 1188, 1205, 1223, 1234, 1245, 1280, 1304, 1307, 1328, 1342, 1356, 1358, 1371, 1383, 1418, 1447, 1456, 1467, 1495, 1497, 1502, 1509, 1559, 1624, 1668, 1797, 3008, 3039, 3048, 3062, 3069, 3089, 3106, 3122, 3128, 3141, 3166, 3166, 3169, 3182, 3182, 3184
Zero-point energy: 705 kJ/mol
Entropy at 298.15 K (vibrations below 60 cm^-1 counted as 60): 546.7 J/(mol K)
Rotational constants (GHz): 1.281, 0.193, 0.188

## Cc1ccc([C@@H]2CC[C@H](S(C)(=O)=O)C2=O)cc1, C13H16O3S

33
C13H16O3S
C 2.391 0.191 -1.405
C -1.571 1.537 0.175
H 1.071 -0.796 -4.351
H -2.827 -0.713 2.343
O 0.303 0.795 2.644
H 3.344 0.399 -0.935
C 3.627 -0.309 -3.543
H -1.993 2.228 -0.551
C -0.478 -1.382 3.839
C -2.046 -0.087 1.913
C -0.051 -0.359 -2.577
C -2.536 1.242 1.331
C 2.360 -0.204 -2.744
H -1.364 -1.815 4.294
C -0.014 0.040 -1.246
H -2.568 2.034 2.077
H -0.113 -1.991 3.017
C 1.122 -0.480 -3.317
H 4.432 -0.734 -2.945
O -0.941 -1.927 0.777
H -1.002 -0.584 -3.042
H 0.296 -1.223 4.587
H 3.487 -0.936 -4.422
H 3.955 0.674 -3.884
H -0.649 1.967 0.563
C -1.344 -0.792 0.745
O -1.567 0.941 4.266
C -1.276 0.165 -0.442
C 1.226 0.312 -0.663
H -3.549 1.098 0.954
H 1.279 0.607 0.378
S -0.876 0.224 3.236
H -2.126 -0.124 -1.072

Frequencies (harmonic, cm-1): 13, 33, 47, 49, 75, 118, 149, 174, 191, 199, 232, 253, 285, 310, 342, 349, 357, 414, 429, 491, 502, 520, 550, 590, 606, 647, 652, 696, 732, 781, 793, 823, 845, 859, 874, 904, 944, 963, 979, 981, 988, 998, 1010, 1041, 1056, 1065, 1078, 1127, 1136, 1152, 1181, 1190, 1207, 1212, 1243, 1253, 1261, 1298, 1306, 1334, 1346, 1349, 1356, 1368, 1375, 1418, 1447, 1456, 1467, 1496, 1498, 1502, 1509, 1559, 1624, 1667, 1793, 3005, 3039, 3061, 3063, 3080, 3103, 3105, 3121, 3127, 3136, 3165, 3169, 3170, 3182, 3183, 3186
Zero-point energy: 706 kJ/mol
Entropy at 298.15 K (vibrations below 60 cm^-1 counted as 60): 541.7 J/(mol K)
Rotational constants (GHz): 0.978, 0.236, 0.222